# Computed conformers (isolated molecules, atoms numbered as in the SMILES, hydrogens last, ±0.4 kJ/mol)

## C#CCC/C(O)=C\c1ccc(N)cc1

| conformer | shape | ΔE (kJ/mol) |
| --- | --- | --- |
| 1 | C2-C3-C4-C5 179°; C3-C4-C5-O6 -70°; C4-C5-O6-H20 178°; C5-C7-C8-C9 -41°; C10-C11-N12-H24 -26° | 0.0 |
| 2 | C2-C3-C4-C5 63°; C3-C4-C5-O6 54°; C4-C5-O6-H20 -179°; C5-C7-C8-C9 -50°; C10-C11-N12-H24 28° | 2.9 |
| 3 | C2-C3-C4-C5 -64°; C3-C4-C5-O6 -60°; C4-C5-O6-H20 178°; C5-C7-C8-C9 52°; C10-C11-N12-H24 -156° | 2.9 |
| 4 | C2-C3-C4-C5 72°; C3-C4-C5-O6 -59°; C4-C5-O6-H20 12°; C5-C7-C8-C9 49°; C10-C11-N12-H24 -156° | 3.3 |

## N#CC[C@H]1N[C@H]1O

| conformer | shape | ΔE (kJ/mol) |
| --- | --- | --- |
| 1 | C2-C3-C4-N5 80°; N5-C6-O7-H13 -32° | 0.0 |
| 2 | C2-C3-C4-N5 -168°; N5-C6-O7-H13 -38° | 1.0 |
| 3 | C2-C3-C4-N5 74°; N5-C6-O7-H13 -89° | 10.0 |
| 4 | C2-C3-C4-N5 -166°; N5-C6-O7-H13 -91° | 10.1 |